Electron affinities of radicals, calculated (isolated molecules, 298.15 K, machine-learned potential, ±0.5 kcal/mol)

radical: anion; electron affinity (kcal/mol)
C1[N]CC2CNSC2N1: C1[N-]CC2CNSC2N1; 31.6
C1NCC2C[N]SC2N1: C1NCC2C[N-]SC2N1; 16.6
[C]#CCCC=NC: [C-]#CCCC=NC; 69.7
[NH]CC(=O)C=CCCl: [NH-]CC(=O)C=CCCl; 40.0
N[CH]C(=O)C=CCCl: N[CH-]C(=O)C=CCCl; 36.8
CSc1ccc([S])[nH]1: CSc1ccc([S-])[nH]1; 49.1
CSC1=CC=C(S)[N]1: CSc1ccc(S)[n-]1; 48.6
[NH]C=CC=CBr: [NH-]C=CC=CBr; 41.6